Effects of one substituent (calculated, gas phase, 298.15 K, ±2 kJ/mol):

**Addition of hydrogen cyanide to the carbonyl group with C#N**

substituent	molecule	product	reaction enthalpy (kJ/mol)
carboxy	NCC(=O)C(=O)O	N#CC(O)(CN)C(=O)O	-68
H	NCC=O	N#CC(O)CN	-67
chloromethyl	NCC(=O)CCl	N#CC(O)(CN)CCl	-62
methyl	CC(=O)CN	CC(O)(C#N)CN	-58
allyl	C=CCC(=O)CN	C=CCC(O)(C#N)CN	-58
phenyl	NCC(=O)c1ccccc1	N#CC(O)(CN)c1ccccc1	-48
cyclopropyl	NCC(=O)C1CC1	N#CC(O)(CN)C1CC1	-46

**Bond dissociation enthalpy**

substituent	molecule	product	bond dissociation enthalpy (kJ/mol)
diazomethyl	CC(C=[N+]=[N-])CCl	C[C](C=[N+]=[N-])CCl + [H]	307
vinyl	C=CC(C)CCl	C=C[C](C)CCl + [H]	348
dimethylamino	CC(CCl)N(C)C	C[C](CCl)N(C)C + [H]	362
phenyl	CC(CCl)c1ccccc1	C[C](CCl)c1ccccc1 + [H]	363
ethynyl	C#CC(C)CCl	C#C[C](C)CCl + [H]	364
formyl	CC(C=O)CCl	C[C](C=O)CCl + [H]	366
azido	CC(CCl)N=[N+]=[N-]	C[C](CCl)N=[N+]=[N-] + [H]	368
amino	CC(N)CCl	C[C](N)CCl + [H]	371
acetyl	CC(=O)C(C)CCl	C[C](CCl)C(C)=O + [H]	374
cyano	CC(C#N)CCl	C[C](C#N)CCl + [H]	378
carboxy	CC(CCl)C(=O)O	C[C](CCl)C(=O)O + [H]	380
methoxycarbonyl	COC(=O)C(C)CCl	COC(=O)[C](C)CCl + [H]	381
methoxy	COC(C)CCl	CO[C](C)CCl + [H]	381
methylthio	CSC(C)CCl	CS[C](C)CCl + [H]	381
peroxycarboxy	CC(CCl)C(=O)OO	C[C](CCl)C(=O)OO + [H]	383
mercapto	CC(S)CCl	C[C](S)CCl + [H]	384
carbamoyl	CC(CCl)C(N)=O	C[C](CCl)C(N)=O + [H]	386
acetamido	CC(=O)NC(C)CCl	C[C](CCl)NC(C)=O + [H]	390
hydroxy	CC(O)CCl	C[C](O)CCl + [H]	391
cyclopropyl	CC(CCl)C1CC1	C[C](CCl)C1CC1 + [H]	392
tert-butyl	CC(CCl)C(C)(C)C	C[C](CCl)C(C)(C)C + [H]	393
nitro	CC(CCl)[N+](=O)[O-]	C[C](CCl)[N+](=O)[O-] + [H]	394
isopropyl	CC(C)C(C)CCl	C[C](CCl)C(C)C + [H]	396
methyl	CC(C)CCl	C[C](C)CCl + [H]	397
ethyl	CCC(C)CCl	CC[C](C)CCl + [H]	398
chloro	CC(Cl)CCl	C[C](Cl)CCl + [H]	399
aminomethyl	CC(CN)CCl	C[C](CN)CCl + [H]	399
benzyl	CC(CCl)Cc1ccccc1	C[C](CCl)Cc1ccccc1 + [H]	400
methylsulfonyl	CC(CCl)S(C)(=O)=O	C[C](CCl)S(C)(=O)=O + [H]	400
hydroxymethyl	CC(CO)CCl	C[C](CO)CCl + [H]	401
fluoro	CC(F)CCl	C[C](F)CCl + [H]	403
bromo	CC(Br)CCl	C[C](Br)CCl + [H]	404
acetoxy	CC(=O)OC(C)CCl	C[C](CCl)OC(C)=O + [H]	406
sulfooxy	CC(CCl)OS(=O)(=O)O	C[C](CCl)OS(=O)(=O)O + [H]	406
H	CCCCl	C[CH]CCl + [H]	409
trifluoromethyl	CC(CCl)C(F)(F)F	C[C](CCl)C(F)(F)F + [H]	413

substituent	molecule	product	bond dissociation enthalpy (kJ/mol)
acetamido	CC(=O)NC(CN)NC(=O)c1ccccc1	CC(=O)NC([NH])CN + O=[C]c1ccccc1	399
methylthio	CSC(CN)NC(=O)c1ccccc1	CSC([NH])CN + O=[C]c1ccccc1	399
tert-butyl	CC(C)(C)C(CN)NC(=O)c1ccccc1	CC(C)(C)C([NH])CN + O=[C]c1ccccc1	403
phenyl	NCC(NC(=O)c1ccccc1)c1ccccc1	[NH]C(CN)c1ccccc1 + O=[C]c1ccccc1	406
H	NCCNC(=O)c1ccccc1	[NH]CCN + O=[C]c1ccccc1	406
ethynyl	C#CC(CN)NC(=O)c1ccccc1	C#CC([NH])CN + O=[C]c1ccccc1	406
ethyl	CCC(CN)NC(=O)c1ccccc1	CCC([NH])CN + O=[C]c1ccccc1	407
bromo	NCC(Br)NC(=O)c1ccccc1	[NH]C(Br)CN + O=[C]c1ccccc1	408
fluoro	NCC(F)NC(=O)c1ccccc1	[NH]C(F)CN + O=[C]c1ccccc1	408
methyl	CC(CN)NC(=O)c1ccccc1	CC([NH])CN + O=[C]c1ccccc1	408
cyclopropyl	NCC(NC(=O)c1ccccc1)C1CC1	[NH]C(CN)C1CC1 + O=[C]c1ccccc1	409
formyl	NCC(C=O)NC(=O)c1ccccc1	[NH]C(C=O)CN + O=[C]c1ccccc1	410
acetoxy	CC(=O)OC(CN)NC(=O)c1ccccc1	CC(=O)OC([NH])CN + O=[C]c1ccccc1	410
mercapto	NCC(S)NC(=O)c1ccccc1	[NH]C(S)CN + O=[C]c1ccccc1	410
trifluoromethyl	NCC(NC(=O)c1ccccc1)C(F)(F)F	[NH]C(CN)C(F)(F)F + O=[C]c1ccccc1	410
dimethylamino	CN(C)C(CN)NC(=O)c1ccccc1	CN(C)C([NH])CN + O=[C]c1ccccc1	410
chloro	NCC(Cl)NC(=O)c1ccccc1	[NH]C(Cl)CN + O=[C]c1ccccc1	410
methoxycarbonyl	COC(=O)C(CN)NC(=O)c1ccccc1	COC(=O)C([NH])CN + O=[C]c1ccccc1	410
vinyl	C=CC(CN)NC(=O)c1ccccc1	C=CC([NH])CN + O=[C]c1ccccc1	410
isopropyl	CC(C)C(CN)NC(=O)c1ccccc1	CC(C)C([NH])CN + O=[C]c1ccccc1	410
nitro	NCC(NC(=O)c1ccccc1)[N+](=O)[O-]	[NH]C(CN)[N+](=O)[O-] + O=[C]c1ccccc1	410
cyano	N#CC(CN)NC(=O)c1ccccc1	N#CC([NH])CN + O=[C]c1ccccc1	411
amino	NCC(N)NC(=O)c1ccccc1	[NH]C(N)CN + O=[C]c1ccccc1	412
acetyl	CC(=O)C(CN)NC(=O)c1ccccc1	CC(=O)C([NH])CN + O=[C]c1ccccc1	412
hydroxymethyl	NCC(CO)NC(=O)c1ccccc1	[NH]C(CN)CO + O=[C]c1ccccc1	415
hydroxy	NCC(O)NC(=O)c1ccccc1	[NH]C(O)CN + O=[C]c1ccccc1	415
methoxy	COC(CN)NC(=O)c1ccccc1	COC([NH])CN + O=[C]c1ccccc1	416
methylsulfonyl	CS(=O)(=O)C(CN)NC(=O)c1ccccc1	CS(=O)(=O)C([NH])CN + O=[C]c1ccccc1	417
aminomethyl	NCC(CN)NC(=O)c1ccccc1	[NH]C(CN)CN + O=[C]c1ccccc1	417
carbamoyl	NCC(NC(=O)c1ccccc1)C(N)=O	[NH]C(CN)C(N)=O + O=[C]c1ccccc1	418
carboxy	NCC(NC(=O)c1ccccc1)C(=O)O	[NH]C(CN)C(=O)O + O=[C]c1ccccc1	421